Conformers, calculated (isolated molecules, atoms numbered as in the SMILES, hydrogens last, from a machine-learned potential, ±0.1 kcal/mol):

CS(=O)(=O)/C(Br)=C(/C#CC#N)Oc1onnc1F:

conformer: shape | energy above the lowest (kcal/mol)
- 1: C1-S2-C5-Br6 -112°; C5-C7-O12-C13 114°; C7-O12-C13-O14 166° | 0.00
- 2: C1-S2-C5-Br6 -69°; C5-C7-O12-C13 -70°; C7-O12-C13-O14 -5° | 0.32
- 3: C1-S2-C5-Br6 109°; C5-C7-O12-C13 -107°; C7-O12-C13-O14 -1° | 0.36
- 4: C1-S2-C5-Br6 -30°; C5-C7-O12-C13 -112°; C7-O12-C13-O14 -163° | 1.55

CS(=O)(=O)/C(Br)=C(\C#CC#N)Oc1onnc1F:

- 1: C1-S2-C5-Br6 65°; C5-C7-O12-C13 -158°; C7-O12-C13-O14 64° | 0.00
- 2: C1-S2-C5-Br6 -69°; C5-C7-O12-C13 -164°; C7-O12-C13-O14 68° | 0.14
- 3: C1-S2-C5-Br6 -67°; C5-C7-O12-C13 141°; C7-O12-C13-O14 146° | 0.29

CS(=O)(=O)[C@H](C#N)[C@]1(N)C[C@H](CCO)Cc2cnncc21:

- 1: C1-S2-C5-C6 -72°; S2-C5-C8-N9 -180°; C5-C8-N9-H26 -76°; C10-C11-C12-C13 62°; C11-C12-C13-O14 54° | 0.00
- 2: C1-S2-C5-C6 -41°; S2-C5-C8-N9 77°; C5-C8-N9-H26 -54°; C10-C11-C12-C13 -177°; C11-C12-C13-O14 -56° | 1.11
- 3: C1-S2-C5-C6 -41°; S2-C5-C8-N9 76°; C5-C8-N9-H26 -53°; C10-C11-C12-C13 171°; C11-C12-C13-O14 71°; hydrogen bond N9-H···O3 2.29 Å | 1.20
- 4: C1-S2-C5-C6 -41°; S2-C5-C8-N9 77°; C5-C8-N9-H26 -52°; C10-C11-C12-C13 175°; C11-C12-C13-O14 71° | 1.66
- 5: C1-S2-C5-C6 32°; S2-C5-C8-N9 178°; C5-C8-N9-H26 67°; C10-C11-C12-C13 64°; C11-C12-C13-O14 -77° | 1.80

CS(=O)(=O)[C@H](C#N)[C@@]1(N)C[C@@H](CCO)Cc2cnncc21:

- 1: C1-S2-C5-C6 44°; S2-C5-C8-N9 -64°; C5-C8-N9-H26 -71°; C10-C11-C12-C13 -59°; C11-C12-C13-O14 80°; hydrogen bond N9-H···O4 2.09 Å | 0.00
- 2: C1-S2-C5-C6 37°; S2-C5-C8-N9 -67°; C5-C8-N9-H26 69°; C10-C11-C12-C13 -179°; C11-C12-C13-O14 55°; hydrogen bond N9-H···O3 2.12 Å | 0.43
- 3: C1-S2-C5-C6 -69°; S2-C5-C8-N9 -73°; C5-C8-N9-H26 68°; C10-C11-C12-C13 -68°; C11-C12-C13-O14 -173°; hydrogen bond N9-H···O4 2.15 Å | 1.09
- 4: C1-S2-C5-C6 -69°; S2-C5-C8-N9 -73°; C5-C8-N9-H26 -172°; C10-C11-C12-C13 -176°; C11-C12-C13-O14 175°; hydrogen bond N9-H···O4 2.15 Å | 1.10
- 5: C1-S2-C5-C6 43°; S2-C5-C8-N9 -67°; C5-C8-N9-H26 67°; C10-C11-C12-C13 -50°; C11-C12-C13-O14 80°; hydrogen bond N9-H···O4 2.09 Å | 1.11

CS(=O)(=O)[C@H](C#N)c1nsc(/N=C/c2ccccc2)n1:

- 1: C1-S2-C5-C6 49°; S2-C5-C8-N9 -107°; S10-C11-N12-C13 -155°; N12-C13-C14-C15 -178° | 0.00
- 2: C1-S2-C5-C6 50°; S2-C5-C8-N9 -107°; S10-C11-N12-C13 -164°; N12-C13-C14-C15 -1° | 0.00
- 3: C1-S2-C5-C6 51°; S2-C5-C8-N9 78°; S10-C11-N12-C13 -165°; N12-C13-C14-C15 179° | 0.15
- 4: C1-S2-C5-C6 47°; S2-C5-C8-N9 -116°; S10-C11-N12-C13 159°; N12-C13-C14-C15 -2° | 0.44
- 5: C1-S2-C5-C6 -60°; S2-C5-C8-N9 -103°; S10-C11-N12-C13 166°; N12-C13-C14-C15 -180° | 2.33

CS(=O)(=O)[C@H](C#N)c1nsc(/N=C\c2ccccc2)n1:

- 1: C1-S2-C5-C6 49°; S2-C5-C8-N9 -109°; S10-C11-N12-C13 124°; N12-C13-C14-C15 -24° | 0.00
- 2: C1-S2-C5-C6 46°; S2-C5-C8-N9 -115°; S10-C11-N12-C13 84°; N12-C13-C14-C15 21° | 0.28
- 3: C1-S2-C5-C6 49°; S2-C5-C8-N9 77°; S10-C11-N12-C13 -88°; N12-C13-C14-C15 -25° | 0.60
- 4: C1-S2-C5-C6 51°; S2-C5-C8-N9 -114°; S10-C11-N12-C13 -85°; N12-C13-C14-C15 -27° | 1.85
- 5: C1-S2-C5-C6 50°; S2-C5-C8-N9 -117°; S10-C11-N12-C13 -123°; N12-C13-C14-C15 -159° | 2.17